Enthalpies of isomers, calculated (gas phase, 298.15 K)

C14H22BrN4O3P (±0.3 kcal/mol):

isomer: enthalpy above the lowest of these (kcal/mol)
CP(C)[C@@]1(NC[C@H]2C[C@@H](CC(=O)c3ncon3)C2)NCO[C@H]1Br: 0.0
CP(C)[C@@]1(NC[C@H]2C[C@H](CC(=O)c3ncon3)C2)NCO[C@@H]1Br: 1.1
CP(C)[C@@]1(NC[C@H]2C[C@@H](CC(=O)c3ncon3)C2)NCO[C@@H]1Br: 1.1
CP(C)[C@@]1(NC[C@H]2C[C@H](CC(=O)c3ncon3)C2)NCO[C@H]1Br: 2.0

C8H19NO (±0.5 kcal/mol):

CC(C)(C)C[C@@H](O)CCN: 0.0
CN(C)CCCCCCO: 18.3

C16H21N3 (±0.3 kcal/mol):

C=C[C@@H]1CC[C@@H]2CN(/C=N/c3ccccn3)CC[C@H]21: 0.0
C=C[C@@H]1CC[C@@H]2CN(/C=N/c3ccccn3)CC[C@@H]21: 0.3
C=C[C@@H]1CC[C@@H]2CN(/C=N\c3ccccn3)CC[C@H]21: 7.7
C=C[C@@H]1CC[C@@H]2CN(/C=N\c3ccccn3)CC[C@@H]21: 7.8

C7H11NO2 (±0.2 kcal/mol):

CO[C@@H]1C(=O)N[C@H]1C1CC1: 0.0
CO[C@@H]1C(=O)N[C@@H]1C1CC1: 0.1

C10H15N3O3 (±0.7 kcal/mol):

COC(=O)[C@@H]1CNC[C@@H](Oc2c[nH]cn2)C1: 0.0
C=C[C@@](OCC(C)=O)(c1cn[nH]n1)[C@H](C)O: 38.6
Cc1c(NN)cc(CCCO)cc1[N+](=O)[O-]: 76.8

C7H14ClNO2 (±0.5 kcal/mol):

CC(C)(C)CNC(=O)OCCl: 0.0
CN(C)[C@@H](Cl)CCCC(=O)O: 6.5
CC(=O)NCC[C@@H](Cl)CCO: 7.6
C[C@@H](CCN)OC(=O)CCCl: 8.3
CC(C)(C)[C@@H](N)C(=O)OCCl: 10.4
CC(=O)OCC[C@@H](Cl)N(C)C: 14.8
COCCC[C@@H](Cl)NC(C)=O: 15.8
CN(C)[C@@H](O)CC(=O)CCCl: 28.0
COCC/C(=N\CCCl)OC: 43.7
COCC/N=C(\CCCl)OC: 44.0
C[C@@H](CCl)CCO[C@@]1(O)CN1: 45.7